Conformers, computed (gas phase, atoms numbered as in the SMILES, hydrogens last, ±0.1 kcal/mol)

C#C[C@H]1C[C@@H](Oc2ccc3onnc3c2NC(C)=O)CCC[C@@H]1Cl:

| conformer | shape | ΔE (kcal/mol) |
| --- | --- | --- |
| 1 | C4-C5-O6-C7 -57°; C5-O6-C7-C8 -33°; C14-C15-N16-C17 124°; C15-N16-C17-C18 -173° | 0.00 |
| 2 | C4-C5-O6-C7 -95°; C5-O6-C7-C8 28°; C14-C15-N16-C17 -121°; C15-N16-C17-C18 175° | 0.61 |
| 3 | C4-C5-O6-C7 -146°; C5-O6-C7-C8 -104°; C14-C15-N16-C17 60°; C15-N16-C17-C18 177° | 1.05 |
| 4 | C4-C5-O6-C7 -99°; C5-O6-C7-C8 29°; C14-C15-N16-C17 -121°; C15-N16-C17-C18 172° | 2.04 |

CC(C)(CC(N)=O)c1cccnc1:

| conformer | shape | ΔE (kcal/mol) |
| --- | --- | --- |
| 1 | C1-C2-C4-C5 65°; C2-C4-C5-N6 101°; C4-C5-N6-H22 -16°; C1-C2-C8-C9 -9° | 0.00 |
| 2 | C1-C2-C4-C5 -65°; C2-C4-C5-N6 -109°; C4-C5-N6-H22 178°; C1-C2-C8-C9 -58° | 1.51 |

COc1ccc([C@H]2CC[C@H](C3CC3)C2=O)cc1:

| conformer | shape | ΔE (kcal/mol) |
| --- | --- | --- |
| 1 | C1-O2-C3-C4 -178°; C5-C6-C7-C8 -178°; C9-C10-C11-C12 157° | 0.00 |
| 2 | C1-O2-C3-C4 -1°; C5-C6-C7-C8 -91°; C9-C10-C11-C12 85° | 0.14 |
| 3 | C1-O2-C3-C4 -179°; C5-C6-C7-C8 7°; C9-C10-C11-C12 32° | 0.27 |
| 4 | C1-O2-C3-C4 -179°; C5-C6-C7-C8 178°; C9-C10-C11-C12 -86° | 0.28 |
| 5 | C1-O2-C3-C4 -178°; C5-C6-C7-C8 0°; C9-C10-C11-C12 -85° | 0.30 |